# Isomers (calculated, isolated molecules, 298.15 K, from a machine-learned potential, ±0.3 kcal/mol)

## C13H19NO3

isomer: ΔH relative to the lowest isomer listed (kcal/mol)
CO[C@@H]1NCCC[C@]1(O)OCc1ccccc1: 0.4
CO[C@@H]1NCCC[C@@]1(O)OCc1ccccc1: 0.0

## C14H24BClN3O2PS

CP(C)c1ccc(CN)c2c1C[C@@](S)(N(N)B(O)O)C[C@H](Cl)C2: 5.5
CP(C)c1ccc(CN)c2c1C[C@@](S)(N(N)B(O)O)C[C@@H](Cl)C2: 0.0